## Calculated conformers (isolated molecules, atoms numbered as in the SMILES, hydrogens last, from a machine-learned potential, ±0.1 kcal/mol)

### CC(=O)c1nc[nH]c1CO

| conformer | shape | ΔE (kcal/mol) |
| --- | --- | --- |
| 1 | C1-C2-C4-N5 -6°; N7-C8-C9-O10 -122°; C8-C9-O10-H18 -64°; hydrogen bond O10-H···O3 1.94 Å | 0.00 |
| 2 | C1-C2-C4-N5 1°; N7-C8-C9-O10 -2°; C8-C9-O10-H18 177° | 0.99 |
| 3 | C1-C2-C4-N5 3°; N7-C8-C9-O10 -22°; C8-C9-O10-H18 -83° | 1.67 |

### C=C[C@@H](S)N/C=C/c1ccncc1

| conformer | shape | ΔE (kcal/mol) |
| --- | --- | --- |
| 1 | C1-C2-C3-S4 -117°; C2-C3-S4-H18 48°; C2-C3-N5-C6 83°; C3-N5-C6-C7 -17°; C6-C7-C8-C9 5° | 0.00 |
| 2 | C1-C2-C3-S4 -5°; C2-C3-S4-H18 174°; C2-C3-N5-C6 164°; C3-N5-C6-C7 -12°; C6-C7-C8-C9 16° | 0.29 |
| 3 | C1-C2-C3-S4 108°; C2-C3-S4-H18 168°; C2-C3-N5-C6 171°; C3-N5-C6-C7 -11°; C6-C7-C8-C9 -163° | 0.39 |
| 4 | C1-C2-C3-S4 -116°; C2-C3-S4-H18 -163°; C2-C3-N5-C6 80°; C3-N5-C6-C7 -7°; C6-C7-C8-C9 -18° | 0.70 |
| 5 | C1-C2-C3-S4 0°; C2-C3-S4-H18 177°; C2-C3-N5-C6 164°; C3-N5-C6-C7 143°; C6-C7-C8-C9 160° | 1.09 |

### CNc1cc(C(=O)CS(N)(=O)=O)c(Cl)cc1C(F)F

| conformer | shape | ΔE (kcal/mol) |
| --- | --- | --- |
| 1 | C1-N2-C3-C4 7°; C4-C5-C6-O7 35°; C5-C6-C8-S9 139°; C6-C8-S9-N10 69°; C8-S9-N10-H27 149° | 0.00 |
| 2 | C1-N2-C3-C4 -8°; C4-C5-C6-O7 35°; C5-C6-C8-S9 138°; C6-C8-S9-N10 69°; C8-S9-N10-H27 -83° | 0.00 |
| 3 | C1-N2-C3-C4 7°; C4-C5-C6-O7 56°; C5-C6-C8-S9 59°; C6-C8-S9-N10 -77°; C8-S9-N10-H27 -119° | 0.36 |
| 4 | C1-N2-C3-C4 -8°; C4-C5-C6-O7 48°; C5-C6-C8-S9 -158°; C6-C8-S9-N10 -64°; C8-S9-N10-H27 -148° | 1.35 |
| 5 | C1-N2-C3-C4 -8°; C4-C5-C6-O7 -122°; C5-C6-C8-S9 73°; C6-C8-S9-N10 58°; C8-S9-N10-H27 -103° | 2.01 |

### COC(=O)NCN

| conformer | shape | ΔE (kcal/mol) |
| --- | --- | --- |
| 1 | C1-O2-C3-O4 1°; O2-C3-N5-C6 -173°; C3-N5-C6-N7 67°; N5-C6-N7-H14 57° | 0.00 |
| 2 | C1-O2-C3-O4 0°; O2-C3-N5-C6 168°; C3-N5-C6-N7 -74°; N5-C6-N7-H14 -168° | 1.18 |
| 3 | C1-O2-C3-O4 -2°; O2-C3-N5-C6 11°; C3-N5-C6-N7 69°; N5-C6-N7-H14 -62° | 1.55 |
| 4 | C1-O2-C3-O4 -1°; O2-C3-N5-C6 11°; C3-N5-C6-N7 -164°; N5-C6-N7-H14 77° | 3.76 |
| 5 | C1-O2-C3-O4 176°; O2-C3-N5-C6 -173°; C3-N5-C6-N7 -174°; N5-C6-N7-H14 82° | 9.27 |

### C[Si@@](CF)(CCCO)CCOc1ccc(C(=O)O)cn1

| conformer | shape | ΔE (kcal/mol) |
| --- | --- | --- |
| 1 | C1-Si2-C3-F4 56°; C1-Si2-C5-C6 -138°; Si2-C5-C6-C7 -76°; C5-C6-C7-O8 68°; C6-C7-O8-H32 -167°; hydrogen bond O8-H···N20 2.28 Å | 0.00 |
| 2 | C1-Si2-C3-F4 -68°; C1-Si2-C5-C6 57°; Si2-C5-C6-C7 166°; C5-C6-C7-O8 -65°; C6-C7-O8-H32 177° | 0.64 |
| 3 | C1-Si2-C3-F4 171°; C1-Si2-C5-C6 -64°; Si2-C5-C6-C7 178°; C5-C6-C7-O8 61°; C6-C7-O8-H32 179° | 1.54 |
| 4 | C1-Si2-C3-F4 173°; C1-Si2-C5-C6 -82°; Si2-C5-C6-C7 63°; C5-C6-C7-O8 -73°; C6-C7-O8-H32 -75° | 1.64 |
| 5 | C1-Si2-C3-F4 56°; C1-Si2-C5-C6 -78°; Si2-C5-C6-C7 61°; C5-C6-C7-O8 55°; C6-C7-O8-H32 178° | 1.82 |

### CC(=O)[C@@H]1C(=O)OC[C@@H]1Br

| conformer | shape | ΔE (kcal/mol) |
| --- | --- | --- |
| 1 | C1-C2-C4-C5 8° | 0.00 |
| 2 | C1-C2-C4-C5 47° | 1.88 |
| 3 | C1-C2-C4-C5 -165° | 3.67 |